**Enthalpies of homolysis, computed (gas phase, 298.15 K, machine-learned potential, ±2 kJ/mol)**

**NC(O)C(=O)NCC=O**

| bond | radicals formed | enthalpy of homolysis (kJ/mol) |
| --- | --- | --- |
| C-C | [CH2]NC(=O)C(N)O + [CH]=O | 321.3 |
| C-N | [NH2] + O=CCNC(=O)[CH]O | 332.0 |
| C-H | NC(O)C(=O)N[CH]C=O + [H] | 337.7 |
| C-H | N[C](O)C(=O)NCC=O + [H] | 355.8 |
| C-C | N[CH]O + O=[C]NCC=O | 367.3 |
| C-O | N[CH]C(=O)NCC=O + [OH] | 373.0 |
| C-H | NC(O)C(=O)NC[C]=O + [H] | 378.9 |
| C-N | [NH]C(=O)C(N)O + [CH2]C=O | 389.2 |
| N-H | [NH]C(O)C(=O)NCC=O + [H] | 428.9 |
| C-N | NC(O)[C]=O + [NH]CC=O | 433.3 |
| O-H | NC([O])C(=O)NCC=O + [H] | 454.0 |
| N-H | NC(O)C(=O)[N]CC=O + [H] | 467.8 |

**NC(O)C(=O)NCCO**

| bond | radicals formed | enthalpy of homolysis (kJ/mol) |
| --- | --- | --- |
| C-N | [NH2] + O=C([CH]O)NCCO | 337.1 |
| C-C | [CH2]NC(=O)C(N)O + [CH2]O | 342.6 |
| C-H | N[C](O)C(=O)NCCO + [H] | 353.6 |
| C-C | N[CH]O + O=[C]NCCO | 369.6 |
| C-O | N[CH]C(=O)NCCO + [OH] | 375.5 |
| C-H | NC(O)C(=O)NC[CH]O + [H] | 388.2 |
| C-H | NC(O)C(=O)N[CH]CO + [H] | 392.4 |
| C-O | [CH2]CNC(=O)C(N)O + [OH] | 403.6 |
| C-N | [NH]C(=O)C(N)O + [CH2]CO | 427.2 |
| N-H | [NH]C(O)C(=O)NCCO + [H] | 430.3 |
| C-N | NC(O)[C]=O + [NH]CCO | 432.6 |
| O-H | NC(O)C(=O)NCC[O] + [H] | 443.3 |
| O-H | NC([O])C(=O)NCCO + [H] | 454.9 |
| N-H | NC(O)C(=O)[N]CCO + [H] | 473.3 |

**NC(O)C(=O)NCCl**

| bond | radicals formed | enthalpy of homolysis (kJ/mol) |
| --- | --- | --- |
| C-Cl | [CH2]NC(=O)C(N)O + [Cl] | 324.8 |
| C-N | [NH2] + O=C([CH]O)NCCl | 333.1 |
| C-H | N[C](O)C(=O)NCCl + [H] | 350.1 |
| C-O | N[CH]C(=O)NCCl + [OH] | 358.3 |
| C-C | N[CH]O + O=[C]NCCl | 370.9 |
| C-H | NC(O)C(=O)N[CH]Cl + [H] | 397.0 |
| C-N | [NH]C(=O)C(N)O + [CH2]Cl | 412.2 |
| C-N | NC(O)[C]=O + [NH]CCl | 428.6 |
| N-H | [NH]C(O)C(=O)NCCl + [H] | 430.2 |
| O-H | NC([O])C(=O)NCCl + [H] | 455.8 |
| N-H | NC(O)C(=O)[N]CCl + [H] | 473.8 |

**NC(O)C(=O)NCF**

| bond | radicals formed | enthalpy of homolysis (kJ/mol) |
| --- | --- | --- |
| C-N | [NH2] + O=C([CH]O)NCF | 333.0 |
| C-H | N[C](O)C(=O)NCF + [H] | 350.7 |
| C-O | N[CH]C(=O)NCF + [OH] | 354.1 |
| C-C | N[CH]O + O=[C]NCF | 368.0 |
| C-H | NC(O)C(=O)N[CH]F + [H] | 413.9 |
| C-N | NC(O)[C]=O + [NH]CF | 426.4 |
| N-H | [NH]C(O)C(=O)NCF + [H] | 429.9 |
| C-N | [NH]C(=O)C(N)O + [CH2]F | 437.9 |
| C-F | [CH2]NC(=O)C(N)O + [F] | 454.4 |
| O-H | NC([O])C(=O)NCF + [H] | 454.8 |
| N-H | NC(O)C(=O)[N]CF + [H] | 473.0 |